## Bond dissociation enthalpies, computed (gas phase, 298.15 K, ±2 kJ/mol)

### COCCCCC=O

bond: radicals formed | bond dissociation enthalpy (kJ/mol)
C-C: [CH2]CCOC + [CH2]C=O | 351
C-O: [CH3] (methyl radical) + [O]CCCCC=O | 353
C-C: [CH2]CCCOC + [CH]=O (formyl radical) | 355
C-O: C[O] (methoxy radical) + [CH2]CCCC=O | 365
C-C: [CH2]OC + [CH2]CCC=O | 367
C-H: COCCCC[C]=O + [H] (hydrogen atom) | 375
C-H: COCCC[CH]C=O + [H] (hydrogen atom) | 379
C-C: [CH2]COC + [CH2]CC=O | 380
C-H: CO[CH]CCCC=O + [H] (hydrogen atom) | 399
C-H: [CH2]OCCCCC=O + [H] (hydrogen atom) | 406
C-H: COCC[CH]CC=O + [H] (hydrogen atom) | 415
C-H: COC[CH]CCC=O + [H] (hydrogen atom) | 419

### COCCCCCCO

C-O: [CH3] (methyl radical) + [O]CCCCCCO | 352
C-O: C[O] (methoxy radical) + [CH2]CCCCCO | 360
C-C: [CH2]CCCCOC + [CH2]O | 361
C-C: [CH2]OC + [CH2]CCCCO | 363
C-C: [CH2]CCCOC + [CH2]CO | 373
C-C: [CH2]CCOC + [CH2]CCO | 374
C-C: [CH2]COC + [CH2]CCCO | 377
C-H: COCCCCC[CH]O + [H] (hydrogen atom) | 391
C-O: [CH2]CCCCCOC + [OH] (hydroxyl radical) | 394
C-H: CO[CH]CCCCCO + [H] (hydrogen atom) | 397
C-H: COCC[CH]CCCO + [H] (hydrogen atom) | 403
C-H: [CH2]OCCCCCCO + [H] (hydrogen atom) | 404
C-H: COCCC[CH]CCO + [H] (hydrogen atom) | 404
C-H: COC[CH]CCCCO + [H] (hydrogen atom) | 408
C-H: COCCCC[CH]CO + [H] (hydrogen atom) | 410
O-H: COCCCCCC[O] + [H] (hydrogen atom) | 438